Computed bonds broken and formed (isolated molecules, 298.15 K, bond dissociation enthalpies in kJ/mol, from a machine-learned potential, ±2 kJ/mol)

N#CC1CCN(CN)CC1 + hydrogen chloride, Cl → N#CC1CCN(Cl)CC1 + methylamine, CN: ΔH 119.6 kJ/mol
  broken: N-C in N#CC1CCN(CN)CC1 323.2, Cl-H in hydrogen chloride, Cl 431.1
  formed: N-Cl in N#CC1CCN(Cl)CC1 246.9, C-H in methylamine, CN 387.8